## Conformers, computed (isolated molecules, atoms numbered as in the SMILES, hydrogens last, machine-learned potential, ±0.004 eV)

### CCCC(=O)/C=C(\O)C#N

conformer: shape | ΔE (eV)
1: C1-C2-C3-C4 -180°; C2-C3-C4-O5 0°; C3-C4-C6-C7 180°; C6-C7-O8-H19 0°; hydrogen bond O8-H···O5 1.68 Å | 0.000
2: C1-C2-C3-C4 -70°; C2-C3-C4-O5 -16°; C3-C4-C6-C7 179°; C6-C7-O8-H19 0°; hydrogen bond O8-H···O5 1.67 Å | 0.002
3: C1-C2-C3-C4 -61°; C2-C3-C4-O5 110°; C3-C4-C6-C7 178°; C6-C7-O8-H19 0°; hydrogen bond O8-H···O5 1.66 Å | 0.017
4: C1-C2-C3-C4 -179°; C2-C3-C4-O5 100°; C3-C4-C6-C7 178°; C6-C7-O8-H19 0°; hydrogen bond O8-H···O5 1.66 Å | 0.019

### CCCC(=O)/C=C(/O)C(C)(C)C

1: C1-C2-C3-C4 -72°; C2-C3-C4-O5 -13°; C3-C4-C6-C7 178°; C6-C7-O8-H21 0°; C6-C7-C9-C10 -180° | 0.000
2: C1-C2-C3-C4 -59°; C2-C3-C4-O5 109°; C3-C4-C6-C7 171°; C6-C7-O8-H21 -1°; C6-C7-C9-C10 -175° | 0.022
3: C1-C2-C3-C4 -179°; C2-C3-C4-O5 96°; C3-C4-C6-C7 177°; C6-C7-O8-H21 0°; C6-C7-C9-C10 61° | 0.028
4: C1-C2-C3-C4 -72°; C2-C3-C4-O5 -11°; C3-C4-C6-C7 -180°; C6-C7-O8-H21 -179°; C6-C7-C9-C10 60° | 0.029

### CCCC(=O)/C=C(\O)C(C)(C)C

1: C1-C2-C3-C4 -69°; C2-C3-C4-O5 -19°; C3-C4-C6-C7 178°; C6-C7-O8-H21 0°; C6-C7-C9-C10 0°; hydrogen bond O8-H···O5 1.63 Å | 0.000
2: C1-C2-C3-C4 -180°; C2-C3-C4-O5 0°; C3-C4-C6-C7 180°; C6-C7-O8-H21 0°; C6-C7-C9-C10 0°; hydrogen bond O8-H···O5 1.63 Å | 0.003
3: C1-C2-C3-C4 -61°; C2-C3-C4-O5 105°; C3-C4-C6-C7 177°; C6-C7-O8-H21 0°; C6-C7-C9-C10 -1°; hydrogen bond O8-H···O5 1.62 Å | 0.014
4: C1-C2-C3-C4 -180°; C2-C3-C4-O5 92°; C3-C4-C6-C7 177°; C6-C7-O8-H21 0°; C6-C7-C9-C10 120°; hydrogen bond O8-H···O5 1.62 Å | 0.015
5: C1-C2-C3-C4 -180°; C2-C3-C4-O5 76°; C3-C4-C6-C7 178°; C6-C7-O8-H21 0°; C6-C7-C9-C10 122°; hydrogen bond O8-H···O5 1.61 Å | 0.018

### CCCC(=O)/C=C(/O)CC

1: C1-C2-C3-C4 72°; C2-C3-C4-O5 13°; C3-C4-C6-C7 174°; C6-C7-O8-H19 -2°; C6-C7-C9-C10 89° | 0.000
2: C1-C2-C3-C4 -61°; C2-C3-C4-O5 110°; C3-C4-C6-C7 170°; C6-C7-O8-H19 -2°; C6-C7-C9-C10 89° | 0.025
3: C1-C2-C3-C4 -60°; C2-C3-C4-O5 107°; C3-C4-C6-C7 -178°; C6-C7-O8-H19 2°; C6-C7-C9-C10 -86° | 0.029
4: C1-C2-C3-C4 -71°; C2-C3-C4-O5 -12°; C3-C4-C6-C7 -174°; C6-C7-O8-H19 -177°; C6-C7-C9-C10 -89° | 0.039
5: C1-C2-C3-C4 180°; C2-C3-C4-O5 1°; C3-C4-C6-C7 173°; C6-C7-O8-H19 177°; C6-C7-C9-C10 90° | 0.042